Relaxed molecules, computed positions (Å). Atoms in the order of the SMILES, hydrogens last

## CC(=O)CO[N+](=O)[O-]

| atom | x (Å) | y (Å) | z (Å) |
| --- | --- | --- | --- |
| C1 | -0.89 | 1.55 | -0.87 |
| C2 | 0.20 | 0.58 | -0.53 |
| O3 | 1.06 | 0.23 | -1.30 |
| C4 | 0.16 | 0.05 | 0.90 |
| O5 | 1.12 | -0.97 | 1.13 |
| N6 | 0.82 | -2.16 | 0.43 |
| O7 | 1.69 | -2.97 | 0.50 |
| O8 | -0.25 | -2.21 | -0.13 |
| H9 | -1.82 | 1.00 | -1.00 |
| H10 | -1.04 | 2.28 | -0.08 |
| H11 | -0.65 | 2.06 | -1.80 |
| H12 | 0.45 | 0.84 | 1.59 |
| H13 | -0.85 | -0.28 | 1.16 |

Angles: C1–C2–O3 124°, C1–C2–C4 115°, O3–C2–C4 121°, C2–C4–O5 113°, C4–O5–N6 112°, O5–N6–O7 113°, O5–N6–O8 117°, O7–N6–O8 130°

## C=C[C@@H](CN)C[C@H](C=C)C(F)F

| atom | x (Å) | y (Å) | z (Å) |
| --- | --- | --- | --- |
| C1 | -1.78 | -1.88 | -2.13 |
| C2 | -1.69 | -1.39 | -0.89 |
| C3 | -0.76 | -0.30 | -0.47 |
| C4 | -1.55 | 0.96 | -0.11 |
| N5 | -2.25 | 1.47 | -1.28 |
| C6 | 0.10 | -0.78 | 0.71 |
| C7 | 1.21 | 0.19 | 1.11 |
| C8 | 2.19 | 0.43 | 0.00 |
| C9 | 2.46 | 1.63 | -0.51 |
| C10 | 1.95 | -0.33 | 2.33 |
| F11 | 2.50 | -1.55 | 2.08 |
| F12 | 1.10 | -0.49 | 3.38 |
| H13 | -1.15 | -1.50 | -2.92 |
| H14 | -2.47 | -2.67 | -2.37 |
| H15 | -2.34 | -1.79 | -0.11 |
| H16 | -0.11 | -0.05 | -1.31 |
| H17 | -0.87 | 1.74 | 0.23 |
| H18 | -2.21 | 0.72 | 0.74 |
| H19 | -2.80 | 2.28 | -1.04 |
| H20 | -2.88 | 0.76 | -1.64 |
| H21 | 0.56 | -1.74 | 0.43 |
| H22 | -0.54 | -0.98 | 1.57 |
| H23 | 0.79 | 1.15 | 1.42 |
| H24 | 2.68 | -0.45 | -0.40 |
| H25 | 1.97 | 2.52 | -0.13 |
| H26 | 3.16 | 1.75 | -1.32 |
| H27 | 2.75 | 0.34 | 2.65 |

Angles: C1–C2–C3 125°, C2–C3–C4 110°, C2–C3–C6 110°, C4–C3–C6 111°, C3–C4–N5 110°, C3–C6–C7 114°, C6–C7–C8 112°, C6–C7–C10 110°, C8–C7–C10 109°, C7–C8–C9 124°, C7–C10–F11 111°, C7–C10–F12 111°, F11–C10–F12 107°